Computed reaction enthalpies from bond strengths (isolated molecules, 298.15 K, bond dissociation enthalpies in kcal/mol, machine-learned potential, ±0.5 kcal/mol)

ClCN=CCc1ccccc1 + S -> SCCl + N=CCc1ccccc1; broken C-N in ClCN=CCc1ccccc1 73.0, S-H in S 90.9; formed C-S in SCCl 71.1, N-H in N=CCc1ccccc1 90.0; ΔH 163.9 - 161.1 = 2.8 kcal/mol

FC(F)(F)c1ccc2ccc(Cl)nc2c1 + CCl -> Cc1ccc2ccc(C(F)(F)F)cc2n1 + ClCl; broken C-Cl in FC(F)(F)c1ccc2ccc(Cl)nc2c1 92.4, C-Cl in CCl 83.6; formed C-C in Cc1ccc2ccc(C(F)(F)F)cc2n1 99.8, Cl-Cl in ClCl 57.8; ΔH 176.0 - 157.6 = 18.4 kcal/mol

CCNCC(N)=O + ClCl -> NC(=O)CNCCl + CCl; broken C-C in CCNCC(N)=O 83.7, Cl-Cl in ClCl 57.8; formed C-Cl in NC(=O)CNCCl 81.2, C-Cl in CCl 83.6; ΔH 141.5 - 164.8 = -23.3 kcal/mol